Electron affinities of radicals, computed (gas phase, 298.15 K, from a machine-learned potential, ±0.5 kcal/mol):

radical: anion, electron affinity (kcal/mol)
- [CH2]C(=O)C1CC1CO: [CH2-]C(=O)C1CC1CO, 54.2
- CC(=O)[C]1CC1CO: CC(=O)[C-]1CC1CO, 45.3
- CC(=O)C1CC1C[O]: CC(=O)C1CC1C[O-], 51.4
- FCN1C=C[N]C=C1: FCN1C=C[N-]C=C1, 18.9
- [CH2]S(=O)N1CC1O: [CH2-]S(=O)N1CC1O, 50.1
- COC1[N]C1C(=O)O: COC1[N-]C1C(=O)O, 60.1
- COC1N[C]1C(=O)O: COC1N[C-]1C(=O)O, 45.2
- COC1NC1C([O])=O: COC1NC1C(=O)[O-], 88.9
- [NH]C=CC=CC1CC1: [NH-]C=CC=CC1CC1, 31.3